## Heats of reaction (computed, gas phase, 298.15 K, ±0.03 eV)

{"reaction": "Cc1onc(S(C)(=O)=O)c1CN + ClCl (chlorine) = Cc1onc(S(C)(=O)=O)c1C(N)Cl + Cl (hydrogen chloride)", "heat_of_reaction_ev": -1.376, "gibbs_energy_of_reaction_ev": -1.340, "log10_k": 22.6}
{"reaction": "Cc1onc(S(C)(=O)=O)c1CN + ClCl (chlorine) = CS(=O)(=O)c1noc(CCl)c1CN + Cl (hydrogen chloride)", "heat_of_reaction_ev": -1.034, "gibbs_energy_of_reaction_ev": -1.004, "log10_k": 17.0}
{"reaction": "Cc1onc(S(C)(=O)=O)c1CN + C (methane) = CN (methylamine) + Cc1onc(S(C)(=O)=O)c1C", "heat_of_reaction_ev": 0.200, "gibbs_energy_of_reaction_ev": 0.085, "log10_k": -1.4}